**Tautomers (calculated, gas phase, 298.15 K, ±0.7 kcal/mol)**

tautomer A,tautomer B,ΔH (A to B) (kcal/mol),ΔG (A to B) (kcal/mol)
CC(=O)OC=CC(=O)OCc1ccc(F)cc1,C=C(O)OC=CC(=O)OCc1ccc(F)cc1,26.1,26.2
CC(=O)OC=CC(=O)OCc1cccs1,C=C(O)OC=CC(=O)OCc1cccs1,26.0,26.0
CC(=O)OCOC(=O)C=CC1CC1,C=C(O)OCOC(=O)C=CC1CC1,24.9,26.1
CC(C)(C)C=CC(=O)OCCC(=O)O,CC(C)(C)C=CC(=O)OCC=C(O)O,17.2,18.4
CC(C)(C)COC(=O)C=CN,CC(C)(C)COC(=O)CC=N,8.5,8.2
CC(C)(C)COC(=O)C=CN,CC(C)(C)COC(O)=CC=N,16.6,17.9
CC(C)(C)COC(=O)C=Cc1ccc(N)cc1,CC(C)(C)COC(O)=CC=C1C=CC(=N)C=C1,37.2,37.3
CC(C)(C)COC(=O)C=Cc1ccc(N)cc1,CC(C)(C)COC(=O)C=CC1=CCC(=N)C=C1,27.0,26.9
CC(C)(C)COC(=O)C=Cc1ccc(N)cc1,CC(C)(C)COC(=O)CC=C1C=CC(=N)C=C1,20.8,21.2
CCCOC(=O)C=Cc1ccc(N)cc1,CCCOC(=O)CC=C1C=CC(=N)C=C1,20.8,21.5
CCCOC(=O)C=Cc1ccc(N)cc1,CCCOC(=O)C=CC1=CCC(=N)C=C1,26.9,26.7
CCCOC(=O)C=Cc1ccc(N)cc1,CCCOC(O)=CC=C1C=CC(=N)C=C1,37.2,37.4
CN(C)C=CC(=O)OCC=O,CN(C)C=CC(=O)OC=CO,6.4,6.3